## Bonds broken and formed, calculated (isolated molecules, 298.15 K, bond dissociation enthalpies in kJ/mol, ±2 kJ/mol)

O=C(O)c1ccnnn1 + chlorine, ClCl → O=C(O)Cl + Clc1ccnnn1
Broken: C-C in O=C(O)c1ccnnn1 416.6, Cl-Cl in chlorine, ClCl 242.0
Formed: C-Cl in O=C(O)Cl 352.0, C-Cl in Clc1ccnnn1 380.8
ΔH = 658.6 - 732.8 = -74.2 kJ/mol

COCN1CCN=N1 + chloromethane, CCl → dimethyl ether, COC + ClCN1CCN=N1
Broken: O-C in COCN1CCN=N1 344.5, C-Cl in chloromethane, CCl 349.7
Formed: O-C in dimethyl ether, COC 349.5, C-Cl in ClCN1CCN=N1 331.4
ΔH = 694.2 - 680.9 = 13.3 kJ/mol

CC=NCS + ammonia, N → NCS + CC=N
Broken: C-N in CC=NCS 285.9, N-H in ammonia, N 448.6
Formed: C-N in NCS 339.2, N-H in CC=N 372.9
ΔH = 734.5 - 712.1 = 22.4 kJ/mol

CN(C)c1cccc(CCN)c1 + water, O → CN(C)c1cccc(CCO)c1 + ammonia, N
Broken: C-N in CN(C)c1cccc(CCN)c1 364.0, O-H in water, O 496.4
Formed: C-O in CN(C)c1cccc(CCO)c1 402.2, N-H in ammonia, N 448.6
ΔH = 860.4 - 850.8 = 9.6 kJ/mol

Brc1ccc(-c2ccccc2)[nH]1 + bromine, BrBr → Brc1ccc(Br)[nH]1 + bromobenzene, Brc1ccccc1
Broken: C-C in Brc1ccc(-c2ccccc2)[nH]1 529.9, Br-Br in bromine, BrBr 192.5
Formed: C-Br in Brc1ccc(Br)[nH]1 362.5, C-Br in bromobenzene, Brc1ccccc1 343.3
ΔH = 722.4 - 705.8 = 16.6 kJ/mol